Enthalpies of isomers, calculated (isolated molecules, 298.15 K, ±3 kJ/mol):

C16H22O:

isomer: relative enthalpy (kJ/mol)
OCCc1ccc2c(c1)C[C@H]1CCCCC[C@H]21: 0
O[C@H](c1ccccc1)[C@@]12CCCC[C@@H]1CCC2: 0
c1ccc(O[C@H]2CCCC[C@H]3CCC[C@@H]32)cc1: 34

C9H12O5:

COC(=O)[C@H]1CC[C@@H](OC(C)=O)C1=O: 0
C=C[C@H](OC(=O)CCC(C)=O)C(=O)O: 21
O=C(O)CC[C@H](O)[C@H](O)c1ccco1: 52
COC(=O)C/C=C/C(=O)CC(=O)OC: 70
C=C[C@H](CC(=O)O)O/C=C/CC(=O)O: 73
CC(=O)OC[C@H](O)[C@H](O)c1ccco1: 87
C=C[C@H](OC/C=C/C(=O)O)OC(C)=O: 100
COC(=O)C(=O)/C=C/[C@H](O)CC(C)=O: 116
C=C(CO/C=C/OC(C)=O)CC(=O)O: 122
C=CO[C@H](/C=C\OC(C)=O)OC(C)=O: 125
C=C[C@H](OC/C=C/OC(C)=O)C(=O)O: 138
COC(CC(=O)O)(OC)c1ccco1: 138

C6H15O2P:

CCCC(O)(O)P(C)C: 0
C[C@H](O)[C@@H](O)CP(C)C: 5
CC[C@H](O)[C@@H](O)P(C)C: 21
CP(C)[C@H](O)CCCO: 40
COC(CP(C)C)OC: 85
COC(C)(OC)P(C)C: 96